Conformers of CNc1cc(Br)nnn1 (calculated, gas phase, atoms numbered as in the SMILES, hydrogens last, from a machine-learned potential, ±0.4 kJ/mol)

| conformer | shape | energy above the lowest (kJ/mol) |
| --- | --- | --- |
| 1 | C1-N2-C3-C4 -3° | 0.0 |
| 2 | C1-N2-C3-C4 -175° | 2.8 |